Conformers, calculated (isolated molecules, atoms numbered as in the SMILES, hydrogens last, from a machine-learned potential, ±0.4 kJ/mol)

**c1nc(/N=N/[C@@H]2CCNOCC2)co1**

| conformer | shape | relative energy (kJ/mol) |
| --- | --- | --- |
| 1 | N2-C3-N4-N5 0°; N4-N5-C6-C7 -121° | 0.0 |
| 2 | N2-C3-N4-N5 177°; N4-N5-C6-C7 -122° | 0.9 |
| 3 | N2-C3-N4-N5 0°; N4-N5-C6-C7 18° | 4.1 |
| 4 | N2-C3-N4-N5 177°; N4-N5-C6-C7 15° | 4.2 |
| 5 | N2-C3-N4-N5 0°; N4-N5-C6-C7 -132° | 16.3 |

**c1nc(/N=N/[C@@H]2CNC[C@@H]3OCC[C@@H]32)n[nH]1**

| conformer | shape | relative energy (kJ/mol) |
| --- | --- | --- |
| 1 | N2-C3-N4-N5 13°; N4-N5-C6-C7 -130°; N5 on C6 axial; O11 on C10 axial; C13 on C14 equatorial | 0.0 |
| 2 | N2-C3-N4-N5 -9°; N4-N5-C6-C7 -6°; N5 on C6 axial; O11 on C10 axial; C13 on C14 equatorial | 0.4 |
| 3 | N2-C3-N4-N5 -149°; N4-N5-C6-C7 -129°; N5 on C6 axial; O11 on C10 axial; C13 on C14 equatorial | 3.0 |
| 4 | N2-C3-N4-N5 1°; N4-N5-C6-C7 -117°; N5 on C6 equatorial; O11 on C10 equatorial; C13 on C14 axial | 6.7 |
| 5 | N2-C3-N4-N5 2°; N4-N5-C6-C7 -112° | 10.0 |

**c1nc(NC[C@@H]2C[C@@H]3[C@@H](CC[C@@H]4CCC[C@@H]43)CO2)c[nH]1**

| conformer | shape | relative energy (kJ/mol) |
| --- | --- | --- |
| 1 | N2-C3-N4-C5 32°; C3-N4-C5-C6 66°; N4-C5-C6-C7 -179° | 0.0 |
| 2 | N2-C3-N4-C5 31°; C3-N4-C5-C6 71°; N4-C5-C6-C7 180° | 18.5 |
| 3 | N2-C3-N4-C5 -26°; C3-N4-C5-C6 -177°; N4-C5-C6-C7 -177° | 19.9 |
| 4 | N2-C3-N4-C5 162°; C3-N4-C5-C6 178°; N4-C5-C6-C7 -64° | 19.9 |

**c1nc(NC[C@@H]2C[C@@H]3[C@H](CC[C@@H]4CCC[C@H]43)CO2)c[nH]1**

| conformer | shape | relative energy (kJ/mol) |
| --- | --- | --- |
| 1 | N2-C3-N4-C5 -24°; C3-N4-C5-C6 -170°; N4-C5-C6-C7 179°; C5 on C6 axial; C16 on C8 equatorial; C10 on C9 equatorial; C7 on C8 equatorial; C17 on C9 equatorial; C13 on C12 equatorial; C15 on C16 equatorial | 0.0 |
| 2 | N2-C3-N4-C5 31°; C3-N4-C5-C6 70°; N4-C5-C6-C7 -177°; C5 on C6 axial; C16 on C8 equatorial; C10 on C9 equatorial; C7 on C8 equatorial; C17 on C9 equatorial; C13 on C12 equatorial; C15 on C16 equatorial | 1.0 |
| 3 | N2-C3-N4-C5 36°; C3-N4-C5-C6 90°; N4-C5-C6-C7 -61°; C5 on C6 axial; C16 on C8 equatorial; C10 on C9 equatorial; C7 on C8 equatorial; C17 on C9 equatorial; C13 on C12 equatorial; C15 on C16 equatorial | 1.6 |
| 4 | N2-C3-N4-C5 163°; C3-N4-C5-C6 177°; N4-C5-C6-C7 -66°; C5 on C6 axial; C16 on C8 equatorial; C10 on C9 equatorial; C7 on C8 equatorial; C17 on C9 equatorial; C13 on C12 equatorial; C15 on C16 equatorial | 3.6 |
| 5 | N2-C3-N4-C5 157°; C3-N4-C5-C6 -65°; N4-C5-C6-C7 -67°; C5 on C6 axial; C16 on C8 equatorial; C10 on C9 equatorial; C7 on C8 equatorial; C17 on C9 equatorial; C13 on C12 equatorial; C15 on C16 equatorial | 4.1 |

**c1nc(NC[C@@H]2C[C@@H]3[C@H](CC[C@H]4CCC[C@@H]43)CO2)c[nH]1**

| conformer | shape | relative energy (kJ/mol) |
| --- | --- | --- |
| 1 | N2-C3-N4-C5 160°; C3-N4-C5-C6 -172°; N4-C5-C6-C7 180° | 0.0 |
| 2 | N2-C3-N4-C5 -141°; C3-N4-C5-C6 85°; N4-C5-C6-C7 -61° | 5.3 |
| 3 | N2-C3-N4-C5 -156°; C3-N4-C5-C6 72°; N4-C5-C6-C7 -174° | 5.5 |
| 4 | N2-C3-N4-C5 162°; C3-N4-C5-C6 177°; N4-C5-C6-C7 -66° | 6.5 |
| 5 | N2-C3-N4-C5 29°; C3-N4-C5-C6 70°; N4-C5-C6-C7 -177° | 6.6 |

**c1nc(NC[C@@H]2C[C@@H]3COCC[C@@H]23)n[nH]1**

| conformer | shape | relative energy (kJ/mol) |
| --- | --- | --- |
| 1 | N2-C3-N4-C5 -160°; C3-N4-C5-C6 68°; N4-C5-C6-C7 166° | 0.0 |
| 2 | N2-C3-N4-C5 162°; C3-N4-C5-C6 176°; N4-C5-C6-C7 170° | 1.5 |
| 3 | N2-C3-N4-C5 -163°; C3-N4-C5-C6 -178°; N4-C5-C6-C7 -67° | 2.6 |